Heats of reaction (computed, isolated molecules, 298.15 K, ±0.6 kcal/mol)

| reaction | heat of reaction (kcal/mol) |
| --- | --- |
| OCCSCO → O=CCSCO + [H][H] (hydrogen) | 19.4 |
| OCCSCO + C (methane) → CCO (ethanol) + CSCO | 5.7 |
| COCC(C)(C)[N+](=O)[O-] + 3 [H][H] (hydrogen) → COCC(C)(C)N + 2 O (water) | -103.8 |
| COCC(C)(C)[N+](=O)[O-] + ClCl (chlorine) → COCC(C)(CCl)[N+](=O)[O-] + Cl (hydrogen chloride) | -26.8 |
| C=C(C(=O)OC)C1CC1 + ClCl (chlorine) → C=C(C(=O)OC)C1CC1Cl + Cl (hydrogen chloride) | -28.6 |
| C=C(C(=O)OC)C1CC1 + O (water) → COC(=O)C(CO)C1CC1 | -8.8 |